Computed enthalpies of isomers (gas phase, 298.15 K)

C11H16N2O2S2 (±1.1 kJ/mol)

isomer,ΔH relative to the lowest isomer listed (kJ/mol)
CC(=O)/C(S)=C\[C@@H](CCO)N(C)c1ccns1,25
CC(=O)/C(S)=C/[C@@H](CCO)N(C)c1ccns1,0

C10H10FNO2 (±3 kJ/mol)

isomer,ΔH relative to the lowest isomer listed (kJ/mol)
C=C[C@@H](F)OC(=O)Cc1ccncc1,62
COC(=O)C/N=C/c1ccc(F)cc1,57
O=C(/C=C/c1ccncc1)OCCF,64
O=[N+]([O-])[C@@H]1CC[C@H]1c1ccc(F)cc1,328
Nc1ccc([C@@H]2COC(=O)[C@H]2F)cc1,0

C11H19F3 (±1 kJ/mol)

isomer,ΔH relative to the lowest isomer listed (kJ/mol)
CC(C)(C)[C@@H]1CCCC[C@@H]1C(F)(F)F,1
CC(C)(C)[C@@H]1CCCC[C@H]1C(F)(F)F,0

C8H16NO3P (±2 kJ/mol)

isomer,ΔH relative to the lowest isomer listed (kJ/mol)
CN(C)CC(=O)OC(=O)CP(C)C,80
CN(CP(C)C)C(=O)CCC(=O)O,0
CP(C)CO[C@@H]1CCC[C@H]1[N+](=O)[O-],368
CC(=O)NC[C@@H](OC(C)=O)P(C)C,0
COC(=O)CC(=O)N(C)CP(C)C,58

C7H9FO (±0.8 kJ/mol)

isomer,ΔH relative to the lowest isomer listed (kJ/mol)
FC1=CCC[C@@H]1[C@H]1CO1,1
FC1=CCC[C@@H]1[C@@H]1CO1,0

C15H14O2S (±1.2 kJ/mol)

isomer,ΔH relative to the lowest isomer listed (kJ/mol)
C=C[C@@H](O/C=C/Oc1ccccc1)c1cccs1,2
C=C[C@@H](O/C=C\Oc1ccccc1)c1cccs1,0

C6H7N3O2S (±2 kJ/mol)

isomer,ΔH relative to the lowest isomer listed (kJ/mol)
OCO/N=C/c1cnc(S)cn1,344
NC(=O)NC(=O)Nc1cccs1,0
CS(=O)(=O)c1cc(CC#N)n[nH]1,252

C5H10N2O (±1.5 kJ/mol)

isomer,ΔH relative to the lowest isomer listed (kJ/mol)
COCC[C@@H](N)C#N,0
COC[C@@H](C#N)CN,3